Enthalpies of homolysis, calculated (gas phase, 298.15 K, ±2 kJ/mol)

CSC=C=CC1CC1

bond	radicals formed	enthalpy of homolysis (kJ/mol)
C-H	CSC=C=CC1[CH]C1 + hydrogen atom, [H]	455.9
C-H	CSC=C=C[C]1CC1 + hydrogen atom, [H]	406.6
C-H	[CH2]SC=C=CC1CC1 + hydrogen atom, [H]	393.8
C-H	CS[C]=C=CC1CC1 + hydrogen atom, [H]	364.2
C-C	[CH]=C=CSC + [CH]1CC1	356.5
C-H	CSC=C=[C]C1CC1 + hydrogen atom, [H]	351.6
C-S	methyl radical, [CH3] + [S]C=C=CC1CC1	287.6
C-S	C[S] + [CH]=C=CC1CC1	261.5

NCCOC(=O)NCF

bond	radicals formed	enthalpy of homolysis (kJ/mol)
C-F	[CH2]NC(=O)OCCN + fluorine atom, [F]	460.1
N-H	NCCOC(=O)[N]CF + hydrogen atom, [H]	459.6
C-N	[NH]C(=O)OCCN + [CH2]F	424.3
C-N	NCCO[C]=O + [NH]CF	420.7
C-O	NCC[O] + O=[C]NCF	419.1
N-H	[NH]CCOC(=O)NCF + hydrogen atom, [H]	418.0
C-H	NCCOC(=O)N[CH]F + hydrogen atom, [H]	415.7
C-H	NC[CH]OC(=O)NCF + hydrogen atom, [H]	409.9
C-H	N[CH]COC(=O)NCF + hydrogen atom, [H]	383.1
C-O	[CH2]CN + [O]C(=O)NCF	381.4
C-N	amino radical, [NH2] + [CH2]COC(=O)NCF	366.1
C-C	[CH2]N + [CH2]OC(=O)NCF	345.8

NS(=O)(=O)c1nnsn1

bond	radicals formed	enthalpy of homolysis (kJ/mol)
N-H	[NH]S(=O)(=O)c1nnsn1 + hydrogen atom, [H]	460.3
N-S	amino radical, [NH2] + O=[S](=O)c1nnsn1	338.0
C-S	N[S](=O)=O + [c]1nnsn1	335.4